# Effects of one substituent, computed (gas phase, 298.15 K, machine-learned potential, ±0.02 eV)

## Bond dissociation enthalpy

substituent: molecule; product; bond dissociation enthalpy (eV)
2-furyl: C#CCNC(=O)Nc1ccco1; C#CCNC(=O)[N]c1ccco1 + [H]; 3.478
isopropenyl: C#CCNC(=O)NC(=C)C; C#CCNC(=O)[N]C(=C)C + [H]; 3.894
propynyl: C#CCNC(=O)NC#CC; C#CCNC(=O)[N]C#CC + [H]; 3.903
4-fluorophenyl: C#CCNC(=O)Nc1ccc(F)cc1; C#CCNC(=O)[N]c1ccc(F)cc1 + [H]; 3.911
acetoxy: C#CCNC(=O)NOC(C)=O; C#CCNC(=O)[N]OC(C)=O + [H]; 4.029
benzyl: C#CCNC(=O)NCc1ccccc1; C#CCNC(=O)[N]Cc1ccccc1 + [H]; 4.431
2-oxopropyl: C#CCNC(=O)NCC(C)=O; C#CCNC(=O)[N]CC(C)=O + [H]; 4.535
methoxymethyl: C#CCNC(=O)NCOC; C#CCNC(=O)[N]COC + [H]; 4.541
fluoromethyl: C#CCNC(=O)NCF; C#CCNC(=O)[N]CF + [H]; 4.543
H: C#CCNC(N)=O; C#CCNC([NH])=O + [H]; 4.679
methylsulfonyl: C#CCNC(=O)NS(C)(=O)=O; C#CCNC(=O)[N]S(C)(=O)=O + [H]; 4.825

isopropyl: CC(C)c1ccc2nc[nH]c2c1; CC(C)c1c[c]c2nc[nH]c2c1 + [H]; 4.954
cyclopropyl: c1nc2ccc(C3CC3)cc2[nH]1; [c]1cc(C2CC2)cc2[nH]cnc12 + [H]; 4.957
benzyl: c1ccc(Cc2ccc3nc[nH]c3c2)cc1; [c]1cc(Cc2ccccc2)cc2[nH]cnc12 + [H]; 4.957
methyl: Cc1ccc2nc[nH]c2c1; Cc1c[c]c2nc[nH]c2c1 + [H]; 4.958
aminomethyl: NCc1ccc2nc[nH]c2c1; NCc1c[c]c2nc[nH]c2c1 + [H]; 4.959
methylthio: CSc1ccc2nc[nH]c2c1; CSc1c[c]c2nc[nH]c2c1 + [H]; 4.960
vinyl: C=Cc1ccc2nc[nH]c2c1; C=Cc1c[c]c2nc[nH]c2c1 + [H]; 4.961
mercapto: Sc1ccc2nc[nH]c2c1; Sc1c[c]c2nc[nH]c2c1 + [H]; 4.964
H: c1ccc2[nH]cnc2c1; [c]1cccc2[nH]cnc12 + [H]; 4.965
hydroxymethyl: OCc1ccc2nc[nH]c2c1; OCc1c[c]c2nc[nH]c2c1 + [H]; 4.968
ethynyl: C#Cc1ccc2nc[nH]c2c1; C#Cc1c[c]c2nc[nH]c2c1 + [H]; 4.976
acetyl: CC(=O)c1ccc2nc[nH]c2c1; CC(=O)c1c[c]c2nc[nH]c2c1 + [H]; 4.976
carbamoyl: NC(=O)c1ccc2nc[nH]c2c1; NC(=O)c1c[c]c2nc[nH]c2c1 + [H]; 4.976
chloro: Clc1ccc2nc[nH]c2c1; Clc1c[c]c2nc[nH]c2c1 + [H]; 4.978
methoxycarbonyl: COC(=O)c1ccc2nc[nH]c2c1; COC(=O)c1c[c]c2nc[nH]c2c1 + [H]; 4.978
acetoxy: CC(=O)Oc1ccc2nc[nH]c2c1; CC(=O)Oc1c[c]c2nc[nH]c2c1 + [H]; 4.980
fluoro: Fc1ccc2nc[nH]c2c1; Fc1c[c]c2nc[nH]c2c1 + [H]; 4.982
methylsulfonyl: CS(=O)(=O)c1ccc2nc[nH]c2c1; CS(=O)(=O)c1c[c]c2nc[nH]c2c1 + [H]; 4.992
trifluoromethyl: FC(F)(F)c1ccc2nc[nH]c2c1; FC(F)(F)c1c[c]c2nc[nH]c2c1 + [H]; 4.994
nitro: O=[N+]([O-])c1ccc2nc[nH]c2c1; O=[N+]([O-])c1c[c]c2nc[nH]c2c1 + [H]; 5.003

## Hydrolysis of the C(=O)-O bond with O

substituent: molecule; product; reaction enthalpy (eV)
bromo: CCC(=O)OCBr; CCC(=O)O + OCBr; -0.049
chloro: CCC(=O)OCCl; CCC(=O)O + OCCl; -0.005
nitro: CCC(=O)OC[N+](=O)[O-]; CCC(=O)O + O=[N+]([O-])CO; 0.015
acetyl: CCC(=O)OCC(C)=O; CC(=O)CO + CCC(=O)O; 0.034
methoxy: CCC(=O)OCOC; CCC(=O)O + COCO; 0.039
carbamoyl: CCC(=O)OCC(N)=O; CCC(=O)O + NC(=O)CO; 0.070
methylthio: CCC(=O)OCSC; CCC(=O)O + CSCO; 0.077
trifluoromethyl: CCC(=O)OCC(F)(F)F; CCC(=O)O + OCC(F)(F)F; 0.079
cyano: CCC(=O)OCC#N; CCC(=O)O + N#CCO; 0.103
acetamido: CCC(=O)OCNC(C)=O; CC(=O)NCO + CCC(=O)O; 0.110
ethynyl: C#CCOC(=O)CC; C#CCO + CCC(=O)O; 0.129
mercapto: CCC(=O)OCS; CCC(=O)O + OCS; 0.136
vinyl: C=CCOC(=O)CC; C=CCO + CCC(=O)O; 0.155
amino: CCC(=O)OCN; CCC(=O)O + NCO; 0.156
hydroxymethyl: CCC(=O)OCCO; CCC(=O)O + OCCO; 0.159
cyclopropyl: CCC(=O)OCC1CC1; CCC(=O)O + OCC1CC1; 0.172
phenyl: CCC(=O)OCc1ccccc1; CCC(=O)O + OCc1ccccc1; 0.179
isopropyl: CCC(=O)OCC(C)C; CC(C)CO + CCC(=O)O; 0.199
tert-butyl: CCC(=O)OCC(C)(C)C; CC(C)(C)CO + CCC(=O)O; 0.203
H: CCC(=O)OC; CCC(=O)O + CO; 0.205